Computed deprotonation enthalpy by substituent (isolated molecules, 298.15 K, from a machine-learned potential, ±0.5 kcal/mol)

substituent: molecule | product | deprotonation enthalpy (kcal/mol)
- cyanomethyl: N#CCC(O)CCc1ccccc1 | N#CCC([O-])CCc1ccccc1 | 354.9
- chloromethyl: OC(CCl)CCc1ccccc1 | [O-]C(CCl)CCc1ccccc1 | 359.8
- hydroxy: OC(O)CCc1ccccc1 | [O-]C(O)CCc1ccccc1 | 360.4
- methoxy: COC(O)CCc1ccccc1 | COC([O-])CCc1ccccc1 | 361.7
- trimethylsilyl: C[Si](C)(C)C(O)CCc1ccccc1 | C[Si](C)(C)C([O-])CCc1ccccc1 | 363.8
- amino: NC(O)CCc1ccccc1 | NC([O-])CCc1ccccc1 | 364.8
- fluoromethyl: OC(CF)CCc1ccccc1 | [O-]C(CF)CCc1ccccc1 | 364.8
- ethyl: CCC(O)CCc1ccccc1 | CCC([O-])CCc1ccccc1 | 366.8
- methyl: CC(O)CCc1ccccc1 | CC([O-])CCc1ccccc1 | 368.9
- H: OCCCc1ccccc1 | [O-]CCCc1ccccc1 | 370.4